Calculated enthalpies of isomers (gas phase, 298.15 K)

C14H14O (±3 kJ/mol)

{"isomer": "C#Cc1cc2ccc(C(C)(C)C)cc2o1", "delta_h_relative_to_the_lowest_isomer_listed_kj_per_mol": 0.0}
{"isomer": "CC#C[C@@H](C=O)/C=C/c1ccc(C)cc1", "delta_h_relative_to_the_lowest_isomer_listed_kj_per_mol": 50.7}

C6H11O3P (±1.9 kJ/mol)

{"isomer": "CP(C)C[C@@H](C=O)C(=O)O", "delta_h_relative_to_the_lowest_isomer_listed_kj_per_mol": 0.0}
{"isomer": "C#CCCOP(OC)OC", "delta_h_relative_to_the_lowest_isomer_listed_kj_per_mol": 101.3}

C18H30N2O2S (±1.4 kJ/mol)

{"isomer": "N#C[C@@H]1CC[C@@H](S(N)(=O)=O)[C@@H]2C[C@H](CCCC3CCCC3)C[C@H]21", "delta_h_relative_to_the_lowest_isomer_listed_kj_per_mol": 0.0}
{"isomer": "N#C[C@@H]1CC[C@@H](S(N)(=O)=O)[C@@H]2C[C@H](CCCC3CCCC3)C[C@@H]21", "delta_h_relative_to_the_lowest_isomer_listed_kj_per_mol": 4.9}
{"isomer": "N#C[C@@H]1CC[C@@H](S(N)(=O)=O)[C@@H]2C[C@@H](CCCC3CCCC3)C[C@@H]21", "delta_h_relative_to_the_lowest_isomer_listed_kj_per_mol": 5.9}
{"isomer": "N#C[C@@H]1CC[C@@H](S(N)(=O)=O)[C@H]2C[C@H](CCCC3CCCC3)C[C@@H]21", "delta_h_relative_to_the_lowest_isomer_listed_kj_per_mol": 8.0}

C14H21N3O2S (±1.3 kJ/mol)

{"isomer": "N#C[C@@H]1CCC[C@@H]2CO[C@@H](C(=O)N[C@H]3CCNCS3)[C@H]21", "delta_h_relative_to_the_lowest_isomer_listed_kj_per_mol": 0.0}
{"isomer": "N#C[C@@H]1CCC[C@@H]2CO[C@H](C(=O)N[C@@H]3CCNCS3)[C@@H]21", "delta_h_relative_to_the_lowest_isomer_listed_kj_per_mol": 3.3}
{"isomer": "N#C[C@@H]1CCC[C@@H]2CO[C@@H](C(=O)N[C@@H]3CCNCS3)[C@@H]21", "delta_h_relative_to_the_lowest_isomer_listed_kj_per_mol": 4.1}
{"isomer": "N#C[C@@H]1CCC[C@@H]2CO[C@@H](C(=O)N[C@H]3CCNCS3)[C@@H]21", "delta_h_relative_to_the_lowest_isomer_listed_kj_per_mol": 14.2}

C13H17F3NP (±3 kJ/mol)

{"isomer": "CN(/C=C/P(C)C)Cc1ccc(C(F)(F)F)cc1", "delta_h_relative_to_the_lowest_isomer_listed_kj_per_mol": 0.0}
{"isomer": "CN(/C=C/c1ccc(C(F)(F)F)cc1)CP(C)C", "delta_h_relative_to_the_lowest_isomer_listed_kj_per_mol": 0.4}

C9H19NSi (±2 kJ/mol)

{"isomer": "CC(C)C[C@@H](C#N)[Si](C)(C)C", "delta_h_relative_to_the_lowest_isomer_listed_kj_per_mol": 0.0}
{"isomer": "CC(C)/C=C/C=N/[Si](C)(C)C", "delta_h_relative_to_the_lowest_isomer_listed_kj_per_mol": 33.5}
{"isomer": "C[Si](C)(C)N1CC[C@@H]2C[C@@H]2C1", "delta_h_relative_to_the_lowest_isomer_listed_kj_per_mol": 53.3}
{"isomer": "CN(C)/C=C/C=C/[Si](C)(C)C", "delta_h_relative_to_the_lowest_isomer_listed_kj_per_mol": 130.0}
{"isomer": "C=C(/C=C/N(C)C)[Si](C)(C)C", "delta_h_relative_to_the_lowest_isomer_listed_kj_per_mol": 141.5}

C12H15F (±2 kJ/mol)

{"isomer": "Fc1ccc2c(c1)CCCCCC2", "delta_h_relative_to_the_lowest_isomer_listed_kj_per_mol": 0.0}
{"isomer": "CC(C)C/C=C/c1cccc(F)c1", "delta_h_relative_to_the_lowest_isomer_listed_kj_per_mol": 45.2}
{"isomer": "CC(C)c1cccc(/C=C/CF)c1", "delta_h_relative_to_the_lowest_isomer_listed_kj_per_mol": 54.8}
{"isomer": "CC(C)/C=C/c1cccc(CF)c1", "delta_h_relative_to_the_lowest_isomer_listed_kj_per_mol": 55.6}
{"isomer": "FCCc1cccc(C2CCC2)c1", "delta_h_relative_to_the_lowest_isomer_listed_kj_per_mol": 86.6}

C5H8ClF4N3O2S (±1.1 kJ/mol)

{"isomer": "NNC[C@@]1(S(N)(=O)=O)[C@@H](F)[C@@]1(Cl)C(F)(F)F", "delta_h_relative_to_the_lowest_isomer_listed_kj_per_mol": 0.0}
{"isomer": "NNC[C@@]1(S(N)(=O)=O)[C@@H](F)[C@]1(Cl)C(F)(F)F", "delta_h_relative_to_the_lowest_isomer_listed_kj_per_mol": 10.8}
{"isomer": "NNC[C@@]1(S(N)(=O)=O)[C@H](F)[C@@]1(Cl)C(F)(F)F", "delta_h_relative_to_the_lowest_isomer_listed_kj_per_mol": 19.6}
{"isomer": "NNC[C@@]1(S(N)(=O)=O)[C@H](F)[C@]1(Cl)C(F)(F)F", "delta_h_relative_to_the_lowest_isomer_listed_kj_per_mol": 29.4}